Computed electron affinities of radicals (gas phase, 298.15 K, ±0.02 eV):

| radical | anion | electron affinity (eV) |
| --- | --- | --- |
| [CH2]S(=O)(=O)C(CN)CC=O | [CH2-]S(=O)(=O)C(CN)CC=O | 2.411 |
| CS(=O)(=O)[C](CN)CC=O | CS(=O)(=O)[C-](CN)CC=O | 2.278 |
| CS(=O)(=O)C([CH]C=O)CN | CS(=O)(=O)C([CH-]C=O)CN | 2.766 |
| [CH2]S(=O)(=O)CC(CC=O)c1ccccc1 | [CH2-]S(=O)(=O)CC(CC=O)c1ccccc1 | 2.541 |
| CS(=O)(=O)[CH]C(CC=O)c1ccccc1 | CS(=O)(=O)[CH-]C(CC=O)c1ccccc1 | 2.336 |
| CS(=O)(=O)CC([CH]C=O)c1ccccc1 | CS(=O)(=O)CC([CH-]C=O)c1ccccc1 | 2.621 |
| [CH2]S(=O)(=O)CC(CN)CC=O | [CH2-]S(=O)(=O)CC(CN)CC=O | 2.506 |
| CS(=O)(=O)[CH]C(CN)CC=O | CS(=O)(=O)[CH-]C(CN)CC=O | 2.316 |
| CS(=O)(=O)CC(C[NH])CC=O | CS(=O)(=O)CC(C[NH-])CC=O | 1.749 |
| CS(=O)(=O)CC([CH]C=O)CN | CS(=O)(=O)CC([CH-]C=O)CN | 2.545 |
| [CH2]S(=O)(=O)CC(O)CC=O | [CH2-]S(=O)(=O)CC(O)CC=O | 2.687 |
| CS(=O)(=O)[CH]C(O)CC=O | CS(=O)(=O)[CH-]C(O)CC=O | 2.633 |
| CS(=O)(=O)CC([O])CC=O | CS(=O)(=O)CC([O-])CC=O | 3.199 |
| CS(=O)(=O)CC(O)[CH]C=O | CS(=O)(=O)CC(O)[CH-]C=O | 2.804 |